Acidities, calculated (gas phase, 298.15 K, ±0.5 kcal/mol):

OCOCc1cccc2c1CCSC2:

ion formed             atom  deprotonation enthalpy (kcal/mol)
[O-]COCc1cccc2c1CCSC2  O     356.3

CCC1CCC(C(=O)OC)CC1:

ion formed              atom  deprotonation enthalpy (kcal/mol)
CCC1CC[C-](C(=O)OC)CC1  C     371.2

NC(=O)n1cc(Br)nn1:

ion formed             atom  deprotonation enthalpy (kcal/mol)
[NH-]C(=O)n1cc(Br)nn1  N     338.5

CC(=O)ON1CCCCC1=O:

ion formed              atom  deprotonation enthalpy (kcal/mol)
CC(=O)ON1CCC[CH-]C1=O   C     363.2
[CH2-]C(=O)ON1CCCCC1=O  C     364.3

O=C(O)C1CCCC(O)N1:

ion formed            atom  deprotonation enthalpy (kcal/mol)
O=C([O-])C1CCCC(O)N1  O     331.1
O=C(O)C1CCCC(O)[N-]1  N     357.2
O=C(O)[C-]1CCCC(O)N1  C     361.2

CC(=O)[SiH2]CB(O)O:

ion formed               atom  deprotonation enthalpy (kcal/mol)
[CH2-]C(=O)[SiH2]CB(O)O  C     342.6
CC(=O)[SiH2]CB([O-])O    O     348.8

CN(C)CC(=O)Nc1cccc(Br)c1:

ion formed                    atom  deprotonation enthalpy (kcal/mol)
CN(C)CC(=O)[N-]c1cccc(Br)c1   N     344.9
CN(C)[CH-]C(=O)Nc1cccc(Br)c1  C     362.0